Electron affinities of radicals, computed (isolated molecules, 298.15 K, machine-learned potential, ±0.6 kcal/mol)

radical	anion	electron affinity (kcal/mol)
CC(C)(C)C(O)[S]	CC(C)(C)C(O)[S-]	58.1
NCC(C[O])NC(=O)c1ccccc1	NCC(C[O-])NC(=O)c1ccccc1	62.9
NCC(CO)[N]C(=O)c1ccccc1	NCC(CO)[N-]C(=O)c1ccccc1	76.3